# Reaction enthalpies from bond strengths (calculated, isolated molecules, 298.15 K, bond dissociation enthalpies in kcal/mol, machine-learned potential, ±0.5 kcal/mol)

O=CC1NC(=O)C1CF + ClCl -> O=CC1NC(=O)C1C(F)Cl + Cl
Broken: C-H in O=CC1NC(=O)C1CF 99.1, Cl-Cl in ClCl 57.8
Formed: C-Cl in O=CC1NC(=O)C1C(F)Cl 83.1, H-Cl in Cl 103.0
ΔH = 156.9 - 186.1 = -29.2 kcal/mol